Calculated proton affinities (isolated molecules, 298.15 K, from a machine-learned potential, ±2 kJ/mol):

COc1ccc(CN=C=N)cc1

| ion formed | atom | proton affinity (kJ/mol) |
| --- | --- | --- |
| COc1ccc(CN=C=[NH2+])cc1 | N | 895.6 |
| COc1ccc(C[NH+]=C=N)cc1 | N | 881.1 |
| C[OH+]c1ccc(CN=C=N)cc1 | O | 787.4 |

Cc1ccc(CN=C=N)cc1

| ion formed | atom | proton affinity (kJ/mol) |
| --- | --- | --- |
| Cc1ccc(CN=C=[NH2+])cc1 | N | 892.6 |
| Cc1ccc(C[NH+]=C=N)cc1 | N | 877.4 |